Electron affinities of radicals, computed (isolated molecules, 298.15 K, ±2 kJ/mol)

radical: anion; electron affinity (kJ/mol)
[NH]c1ccncc1C=O: [NH-]c1ccncc1C=O; 271